**Electron affinities of radicals, computed (isolated molecules, 298.15 K, ±0.019 eV)**

radical,anion,electron affinity (eV)
ClCC1=CC=C[N]1,ClCc1ccc[n-]1,2.527